Conformers, computed (isolated molecules, atoms numbered as in the SMILES, hydrogens last, from a machine-learned potential, ±0.004 eV)

**C=CN1C[C@](S)(C=C)[C@](F)(NO)C1**

| conformer | shape | ΔE (eV) |
| --- | --- | --- |
| 1 | C1-C2-N3-C4 13°; C4-C5-S6-H19 -100°; C4-C5-C7-C8 -1°; C5-C9-N11-O12 -177°; C9-N11-O12-H24 127° | 0.000 |
| 2 | C1-C2-N3-C4 -164°; C4-C5-S6-H19 -100°; C4-C5-C7-C8 1°; C5-C9-N11-O12 -177°; C9-N11-O12-H24 126° | 0.010 |
| 3 | C1-C2-N3-C4 11°; C4-C5-S6-H19 71°; C4-C5-C7-C8 145°; C5-C9-N11-O12 -159°; C9-N11-O12-H24 -114° | 0.051 |
| 4 | C1-C2-N3-C4 -162°; C4-C5-S6-H19 53°; C4-C5-C7-C8 -125°; C5-C9-N11-O12 178°; C9-N11-O12-H24 127° | 0.059 |
| 5 | C1-C2-N3-C4 161°; C4-C5-S6-H19 175°; C4-C5-C7-C8 6°; C5-C9-N11-O12 75°; C9-N11-O12-H24 -113° | 0.072 |

**C=CCC(=C)CO/C=C/S(C)(=O)=O**

| conformer | shape | ΔE (eV) |
| --- | --- | --- |
| 1 | C1-C2-C3-C4 114°; C2-C3-C4-C5 116°; C3-C4-C6-O7 -57°; C4-C6-O7-C8 176°; C6-O7-C8-C9 1° | 0.000 |
| 2 | C1-C2-C3-C4 117°; C2-C3-C4-C5 -11°; C3-C4-C6-O7 -60°; C4-C6-O7-C8 178°; C6-O7-C8-C9 1° | 0.029 |
| 3 | C1-C2-C3-C4 -118°; C2-C3-C4-C5 -116°; C3-C4-C6-O7 174°; C4-C6-O7-C8 -80°; C6-O7-C8-C9 4° | 0.037 |
| 4 | C1-C2-C3-C4 114°; C2-C3-C4-C5 -125°; C3-C4-C6-O7 51°; C4-C6-O7-C8 -177°; C6-O7-C8-C9 0° | 0.044 |